Calculated forces (kJ/mol/Å, ±0.9) and positions (Å), distorted molecules. Atoms in the order of the SMILES, hydrogens last

# C#C[C@@H](O)/C=C\SC

Energy above the relaxed shape: 574.9 kJ/mol

16
forces, positions
C 24.6 -113.0 69.8 -3.222 0.737 -1.058
C -364.5 156.9 13.2 -1.997 0.838 -0.765
C -266.0 -1667.8 28.5 -0.633 1.521 -0.346
O 193.1 1222.8 384.9 -0.536 2.682 -0.240
C 148.4 -74.8 -670.1 -0.256 0.690 0.996
C 43.6 -223.5 -85.1 0.495 -0.395 0.982
S -285.5 229.1 244.4 0.964 -1.470 -0.658
C 388.0 1004.7 -1023.0 2.248 -2.294 0.107
H 330.8 111.3 8.7 -4.354 0.358 -1.149
H 232.5 -57.6 -149.5 -0.138 1.027 -1.114
H -136.9 187.6 -232.2 -0.935 3.172 -0.886
H -142.8 258.0 499.1 -0.514 1.197 1.772
H -20.3 43.9 -121.8 0.779 -0.924 1.934
H -205.5 -263.2 -5.1 3.149 -1.319 0.241
H -54.7 -621.4 1193.9 2.290 -2.670 0.893
H 115.0 -192.9 -155.9 2.717 -2.760 -0.672

# COC[C@@H](CF)CC=O

Energy above the relaxed shape: 790.9 kJ/mol

20
forces, positions
C 3072.0 1229.5 -707.5 2.346 0.784 -0.901
O -3620.8 -1182.0 366.5 1.369 0.425 -0.837
C 397.2 394.3 -64.8 0.497 0.712 0.408
C 162.7 -4.3 -411.7 -0.912 0.256 0.396
C 580.2 -81.0 -9.5 -1.739 0.889 -0.813
F -671.6 -290.1 56.4 -2.953 0.627 -0.620
C -338.8 10.3 29.0 -0.916 -1.243 0.316
C 376.7 -241.6 332.1 -0.494 -1.880 1.552
O -192.5 9.0 -266.0 0.010 -1.429 2.613
H 58.5 -168.4 117.3 2.473 1.992 -1.128
H 259.3 5.8 286.1 3.099 0.232 -0.447
H 12.6 102.7 2.9 2.764 0.374 -1.922
H -29.6 -312.8 2.7 0.584 1.973 0.453
H -124.8 28.0 1.8 1.216 0.313 1.167
H -131.3 29.3 258.4 -1.299 0.751 1.202
H 205.5 141.4 -106.8 -1.834 1.936 -0.631
H -60.9 174.4 127.6 -1.340 0.365 -1.782
H 209.4 10.8 -69.2 -2.071 -1.540 0.321
H -76.4 42.8 79.8 -0.350 -1.669 -0.559
H -87.3 101.8 -25.1 -0.341 -3.017 1.492